Vibrations (calculated, isolated molecules, harmonic)

O=C(O)c1nc([N+](=O)[O-])cs1, C4H2N2O4S:

Harmonic vibrations (cm^-1): 53, 83, 123, 143, 229, 243, 341, 391, 460, 492, 565, 616, 644, 678, 758, 766, 768, 812, 830, 889, 971, 1104, 1128, 1269, 1354, 1396, 1399, 1493, 1536, 1614, 1837, 3277, 3700
Zero-point energy: 45.7 kcal/mol
Entropy at 298.15 K (vibrations below 60 cm^-1 counted as 60): 404.4 J/(mol K)
Rotational constants (GHz): 2.033, 0.646, 0.490

O=Cc1csc(C=O)n1, C5H3NO2S:

Harmonic vibrations (cm^-1): 81, 138, 144, 215, 239, 269, 394, 513, 522, 649, 651, 708, 743, 816, 897, 989, 1002, 1015, 1156, 1256, 1320, 1371, 1417, 1493, 1521, 1749, 1758, 2986, 3002, 3259
Zero-point energy: 46.1 kcal/mol
Entropy at 298.15 K (vibrations below 60 cm^-1 counted as 60): 373.2 J/(mol K)
Rotational constants (GHz): 4.095, 0.845, 0.700

O=Cc1csc(CO)n1, C5H5NO2S:

Harmonic vibrations (cm^-1): 40, 103, 144, 213, 230, 256, 338, 389, 467, 520, 576, 644, 710, 791, 808, 888, 995, 1014, 1019, 1089, 1148, 1175, 1260, 1320, 1339, 1422, 1463, 1512, 1532, 1543, 1754, 2980, 3009, 3082, 3264, 3773
Zero-point energy: 61.2 kcal/mol
Entropy at 298.15 K (vibrations below 60 cm^-1 counted as 60): 387.2 J/(mol K)
Rotational constants (GHz): 2.558, 0.948, 0.697

O=Cc1csc(Cl)n1, C4H2ClNOS:

Harmonic vibrations (cm^-1): 100, 163, 217, 248, 278, 399, 508, 528, 637, 688, 699, 790, 888, 976, 1014, 1069, 1162, 1314, 1418, 1479, 1534, 1755, 2990, 3262
Zero-point energy: 34.5 kcal/mol
Entropy at 298.15 K (vibrations below 60 cm^-1 counted as 60): 357.5 J/(mol K)
Rotational constants (GHz): 3.609, 0.876, 0.705